**Enthalpies of isomers, computed (isolated molecules, 298.15 K)**

C5H10N2O (±0.8 kJ/mol):

isomer          ΔH relative to the lowest isomer listed (kJ/mol)
C/N=C(/CN)CC=O  1
C/N=C(\CN)CC=O  0

C8H14N2O5 (±1 kJ/mol):

isomer                                           ΔH relative to the lowest isomer listed (kJ/mol)
CO[C@@H]1[C@@H](C(=O)O)N[C@@H](O)C[C@@H]1/C=N\O  7
CO[C@@H]1[C@@H](C(=O)O)N[C@H](O)C[C@@H]1/C=N/O   1
CO[C@@H]1[C@H](/C=N\O)C[C@@H](O)N[C@@H]1C(=O)O   0
CO[C@@H]1[C@@H](/C=N\O)C[C@@H](O)N[C@H]1C(=O)O   9

C13H23N3OS (±1.2 kJ/mol):

isomer                                                ΔH relative to the lowest isomer listed (kJ/mol)
C1C[C@@H]2[C@@H](C1)NCN[C@@H]2C[C@@]12NCO[C@@H]1CCS2  0
C1C[C@@H]2[C@@H](C1)NCN[C@@H]2C[C@]12NCO[C@H]1CCS2    0
C1C[C@@H]2[C@@H](C1)NCN[C@@H]2C[C@@]12NCO[C@H]1CCS2   74
C1C[C@@H]2[C@@H](C1)NCN[C@@H]2C[C@]12NCO[C@@H]1CCS2   77

C11H12O4 (±1 kJ/mol):

isomer                            ΔH relative to the lowest isomer listed (kJ/mol)
O=C1OC[C@@H](CO)[C@@H]1Oc1ccccc1  0
O=C1OC[C@@H](CO)[C@H]1Oc1ccccc1   1

C9H15ClOS (±0.9 kJ/mol):

isomer                             ΔH relative to the lowest isomer listed (kJ/mol)
CC[C@@H]1COC[C@]2(Cl)SCC[C@H]12    5
CC[C@@H]1COC[C@@]2(Cl)SCC[C@H]12   22
CC[C@@H]1COC[C@]2(Cl)SCC[C@@H]12   8
CC[C@@H]1COC[C@@]2(Cl)SCC[C@@H]12  0

C9H10N2 (±2 kJ/mol):

isomer                   ΔH relative to the lowest isomer listed (kJ/mol)
C[C@@H](C#N)c1ccc(N)cc1  0
C[C@@H](C#N)Cc1ccncc1    26